# Computed conformers of C[C@@H](CC[C@@H]1CCNC1)O[C@@]1(Cl)CC[C@H]2CCCS[C@@]2(C(=O)O)C1 (isolated molecules, atoms numbered as in the SMILES, hydrogens last, ±0.1 kcal/mol)

conformer	shape	energy above the lowest (kcal/mol)
1	C1-C2-C3-C4 -68°; C2-C3-C4-C5 -179°; C3-C4-C5-C6 -66°; C1-C2-O10-C11 111°; C2-O10-C11-Cl12 62°	0.00
2	C1-C2-C3-C4 -61°; C2-C3-C4-C5 -58°; C3-C4-C5-C6 -60°; C1-C2-O10-C11 125°; C2-O10-C11-Cl12 -62°	0.13
3	C1-C2-C3-C4 -66°; C2-C3-C4-C5 -173°; C3-C4-C5-C6 -63°; C1-C2-O10-C11 114°; C2-O10-C11-Cl12 62°	0.29
4	C1-C2-C3-C4 -68°; C2-C3-C4-C5 -74°; C3-C4-C5-C6 -171°; C1-C2-O10-C11 128°; C2-O10-C11-Cl12 -63°	1.35
5	C1-C2-C3-C4 -62°; C2-C3-C4-C5 -65°; C3-C4-C5-C6 -160°; C1-C2-O10-C11 127°; C2-O10-C11-Cl12 -62°	2.52